**Calculated vibrations (isolated molecules, harmonic)**

O=C1N[C@H]([C@H]2CO2)[C@H]1c1cccs1, C9H9NO2S

Frequencies (harmonic, cm-1): 23, 45, 68, 100, 124, 173, 247, 259, 289, 374, 437, 492, 530, 555, 582, 628, 658, 710, 727, 761, 824, 851, 864, 877, 881, 920, 925, 975, 1005, 1023, 1062, 1093, 1098, 1118, 1146, 1165, 1178, 1184, 1200, 1250, 1270, 1297, 1332, 1382, 1388, 1407, 1448, 1486, 1532, 1581, 1855, 3066, 3072, 3122, 3132, 3218, 3219, 3230, 3256, 3628
Zero-point energy: 104.8 kcal/mol
Entropy at 298.15 K (vibrations below 60 cm^-1 counted as 60): 452.3 J/(mol K)
Rotational constants (GHz): 1.339, 0.465, 0.367

O=C1N[C@H]([C@H]2CO2)[C@@H]1c1cccs1, C9H9NO2S

Frequencies (harmonic, cm-1): 37, 46, 64, 103, 138, 184, 246, 260, 309, 413, 441, 493, 516, 572, 594, 628, 645, 711, 750, 766, 798, 841, 862, 869, 878, 923, 932, 954, 978, 1022, 1062, 1084, 1098, 1120, 1145, 1162, 1173, 1179, 1201, 1262, 1272, 1307, 1337, 1378, 1388, 1404, 1450, 1484, 1534, 1580, 1854, 3068, 3088, 3123, 3143, 3215, 3220, 3228, 3256, 3623
Zero-point energy: 104.9 kcal/mol
Entropy at 298.15 K (vibrations below 60 cm^-1 counted as 60): 448.8 J/(mol K)
Rotational constants (GHz): 1.071, 0.603, 0.490

O=C1N[C@H]([C@@H]2CO2)[C@H]1c1cccs1, C9H9NO2S

Frequencies (harmonic, cm-1): 25, 44, 69, 104, 112, 181, 245, 263, 326, 359, 399, 469, 495, 560, 573, 611, 644, 711, 749, 761, 833, 856, 864, 876, 883, 924, 928, 954, 1004, 1044, 1062, 1098, 1099, 1131, 1156, 1161, 1176, 1179, 1228, 1256, 1272, 1283, 1321, 1353, 1385, 1390, 1472, 1487, 1536, 1582, 1856, 3066, 3074, 3115, 3135, 3214, 3217, 3229, 3256, 3620
Zero-point energy: 104.7 kcal/mol
Entropy at 298.15 K (vibrations below 60 cm^-1 counted as 60): 453.2 J/(mol K)
Rotational constants (GHz): 1.033, 0.543, 0.377

O=P(O)(O)O/C=C/Br, C2H4BrO4P

Frequencies (harmonic, cm-1): 36, 64, 95, 147, 214, 250, 264, 286, 378, 399, 458, 479, 529, 760, 797, 882, 937, 940, 966, 1049, 1065, 1155, 1223, 1319, 1351, 1684, 3211, 3239, 3852, 3854
Zero-point energy: 45.6 kcal/mol
Entropy at 298.15 K (vibrations below 60 cm^-1 counted as 60): 417.6 J/(mol K)
Rotational constants (GHz): 4.080, 0.372, 0.369

CS(=O)(=O)CCc1cccc(O)c1, C9H12O3S

Frequencies (harmonic, cm-1): 43, 48, 68, 149, 181, 201, 234, 242, 297, 312, 338, 367, 422, 446, 462, 475, 506, 526, 541, 629, 676, 705, 733, 755, 802, 864, 893, 905, 941, 960, 976, 990, 992, 1017, 1048, 1097, 1148, 1175, 1181, 1201, 1207, 1231, 1309, 1328, 1348, 1352, 1360, 1370, 1383, 1448, 1461, 1462, 1484, 1499, 1543, 1652, 1659, 3052, 3061, 3062, 3112, 3124, 3165, 3169, 3172, 3180, 3195, 3214, 3836
Zero-point energy: 125.8 kcal/mol
Entropy at 298.15 K (vibrations below 60 cm^-1 counted as 60): 463.5 J/(mol K)
Rotational constants (GHz): 1.313, 0.455, 0.413

CP(C)c1c(CO)ncc(F)c1F, C8H10F2NOP

Frequencies (harmonic, cm-1): 48, 68, 91, 135, 153, 168, 182, 200, 217, 241, 289, 306, 307, 367, 377, 384, 453, 464, 530, 623, 631, 667, 691, 728, 758, 767, 833, 882, 895, 930, 940, 974, 985, 1032, 1131, 1216, 1247, 1269, 1280, 1320, 1326, 1330, 1338, 1403, 1466, 1471, 1476, 1480, 1486, 1498, 1509, 1617, 1646, 3021, 3040, 3042, 3050, 3125, 3125, 3144, 3146, 3197, 3693
Zero-point energy: 107.8 kcal/mol
Entropy at 298.15 K (vibrations below 60 cm^-1 counted as 60): 482.4 J/(mol K)
Rotational constants (GHz): 0.742, 0.694, 0.397